Reaction enthalpies from bond strengths, calculated (isolated molecules, 298.15 K, bond dissociation enthalpies in kJ/mol, ±2 kJ/mol)

NCC1CCN(S)C1 + CCl -> C + NCC1CN(S)CC1Cl: ΔH -27.6 kJ/mol
  broken: H-C in NCC1CCN(S)C1 410.3, C-Cl in CCl 349.7
  formed: H-C in C 438.0, C-Cl in NCC1CN(S)CC1Cl 349.6

NCN1CCC(CO)C1 + Br -> OCC1CCN(Br)C1 + CN: ΔH 99.7 kJ/mol
  broken: N-C in NCN1CCC(CO)C1 319.7, Br-H in Br 364.7
  formed: N-Br in OCC1CCN(Br)C1 196.9, C-H in CN 387.8